Computed electron affinities of radicals (gas phase, 298.15 K, ±2 kJ/mol)

| radical | anion | electron affinity (kJ/mol) |
| --- | --- | --- |
| CS[C](C)C=O | CS[C-](C)C=O | 177.2 |
| CC(C)(C)C1C[C](c2ccccc2)C(=O)O1 | CC(C)(C)C1C[C-](c2ccccc2)C(=O)O1 | 199.4 |
| [O]NC(=O)CC(F)(F)F | O=C(CC(F)(F)F)N[O-] | 201.2 |
| [CH2]S(=O)(=O)c1cc(-c2ccccc2)on1 | [CH2-]S(=O)(=O)c1cc(-c2ccccc2)on1 | 257.7 |
| O=C(CC(F)(F)F)[N]O | O=C(CC(F)(F)F)[N-]O | 277.8 |
| O=C([CH]C(F)(F)F)NO | O=C([CH-]C(F)(F)F)NO | 286.8 |